Reaction energies, calculated (gas phase, 298.15 K, ±2 to 5 kJ/mol):

reaction                                                                              reaction enthalpy (kJ/mol)
CC(C)OO + CCC -> CC(C)C(C)OO + C                                                      -14
C#Cc1ccc(S)c([N+](=O)[O-])c1 + O -> C#Cc1ccc(S)cc1 + O[N+](=O)[O-]                    110
NCC(Cl)(CF)C1CO1 + Cl -> NCC(CF)C1CO1 + ClCl                                          130
CCCC(C)(SC)C1CCCC1(OC)OCc1cccc(Cl)c1 + Cl -> CCCC(C)(SC)C1CCCC1(OC)OCc1ccccc1 + ClCl  107
CC + O=CNC1CNCO1 -> CC(=O)NC1CNCO1 + C                                                -37
CN(C)c1cc(CCC#N)ccc1Cl + Cl -> CN(C)c1cccc(CCC#N)c1 + ClCl                            114
CC(=NO)c1ccc(C#N)cc1 + CCOC -> COCCC(=NO)c1ccc(C#N)cc1 + C                            -13
CC(O)Cc1ccccc1 + O=COCCO -> O=C(OCCO)C(O)Cc1ccccc1 + C                                -39